**Geometry, calculated (isolated molecules, Å, at the energy minimum)**

C=C(C)/C=C\C(=C)P(C)C, C9H15P:

Rotational constants (GHz): 2.107, 0.610, 0.601

25
C9H15P
H -0.05 -1.49 -0.65
H 2.04 0.32 1.48
C 0.43 1.13 0.38
H 0.94 2.72 -3.03
C -0.58 -1.80 1.41
H 0.29 -3.11 -0.02
H -0.82 -3.85 1.86
H 1.33 -1.74 0.41
H 2.04 2.90 -1.67
H -1.15 1.62 1.77
H -1.72 -2.67 2.97
H 1.67 1.28 -2.31
C -1.22 0.98 -1.88
C -1.07 -2.83 2.12
H 2.49 1.15 -0.11
P -0.18 2.20 -0.97
H -1.68 1.48 -2.74
C 1.72 0.85 0.58
H -2.02 0.63 -1.23
C -0.99 -0.45 1.81
H -1.76 -0.44 2.58
C -0.61 0.77 1.36
H -0.65 0.13 -2.23
C 0.30 -2.05 0.22
C 1.26 2.26 -2.09

C[Si](C)(C)/C=C/C[Si](C)(C)C, C9H22Si2:

Rotational constants (GHz): 1.517, 0.329, 0.327

33
C9H22Si2
C -2.73 0.53 0.60
Si 2.40 0.50 0.98
H 3.17 -1.49 -0.31
C 0.37 0.06 -0.95
H -0.98 1.42 -1.90
H -4.75 -0.57 -1.74
H 2.76 0.54 3.44
C 2.87 -1.29 0.72
H 1.09 0.14 3.06
C 3.86 1.60 0.56
H 3.60 2.65 0.68
H -1.86 0.50 1.26
H 3.71 -1.56 1.36
H 0.53 1.93 -0.05
C -0.84 0.34 -1.78
H 1.65 1.81 2.94
C 1.93 0.77 2.77
H 4.71 1.39 1.21
H -3.65 -0.69 -3.11
H -3.57 0.08 1.14
Si -2.39 -0.38 -0.99
H -2.97 1.57 0.42
C -3.83 -0.17 -2.17
H -4.00 0.88 -2.40
C 0.96 0.92 -0.10
H 0.76 -0.95 -1.03
H -0.73 -0.09 -2.78
H -1.30 -2.34 0.08
H -1.85 -2.74 -1.55
H 2.04 -1.96 0.97
H 4.17 1.45 -0.47
H -3.01 -2.65 -0.22
C -2.11 -2.20 -0.64

CSc1cccc(C(=O)CS)c1, C9H10OS2:

Rotational constants (GHz): 1.452, 0.364, 0.307

22
C9H10OS2
H 1.43 -3.04 2.18
S -0.37 3.17 -1.30
O 0.92 -0.61 2.27
C 0.62 -1.28 1.30
C 0.12 0.76 0.00
C -0.67 -0.71 -2.22
H 1.21 3.41 0.51
H 0.15 4.81 0.27
C -0.69 0.67 -2.26
S -0.90 -3.52 1.72
H -0.26 -2.46 -1.05
H 1.07 -3.23 0.45
H -1.09 -2.88 2.88
C -0.25 -1.38 -1.07
C 0.19 3.73 0.31
H -1.02 1.18 -3.16
H -0.99 -1.28 -3.09
C 0.15 -0.64 0.04
C 0.73 -2.79 1.38
C -0.30 1.42 -1.14
H 0.44 1.28 0.89
H -0.48 3.38 1.10

FCc1ncccc1-c1ccccc1, C12H10FN:

Rotational constants (GHz): 1.221, 0.525, 0.394

24
C12H10FN
H 2.57 2.03 -2.62
C 1.04 0.69 -3.32
C 1.04 -0.25 1.65
F -2.62 -0.65 -1.49
C -0.57 -0.31 3.44
C 0.75 -0.44 2.99
H -0.80 -0.46 4.48
C 1.43 1.15 -1.01
H -1.29 -1.86 -0.60
H 1.53 -0.69 3.69
N 0.05 -0.15 -3.04
C 0.38 0.29 -0.69
C 0.04 0.07 0.73
H -2.59 0.11 2.88
H -1.43 -2.01 -2.38
C 1.77 1.36 -2.34
C -1.28 0.20 1.19
C -1.40 -1.32 -1.54
H 1.97 1.66 -0.22
H -2.06 0.45 0.50
H 1.26 0.83 -4.37
H 2.06 -0.36 1.30
C -0.28 -0.35 -1.75
C -1.57 0.01 2.54

CC(=O)Nc1nccs1, C5H6N2OS:

Rotational constants (GHz): 3.768, 0.961, 0.769

15
C5H6N2OS
C 1.06 1.16 0.52
C -1.93 -2.29 0.67
H 1.64 2.65 -0.94
H 0.44 0.74 -1.41
H 2.03 3.03 0.75
H 2.97 1.81 -0.12
H -2.48 -3.00 1.27
C -0.52 -0.56 -0.19
S -0.86 -1.16 1.39
N 0.35 0.49 -0.44
H -2.54 -2.72 -1.37
N -1.14 -1.14 -1.17
C 1.98 2.24 0.01
O 0.96 0.87 1.70
C -1.95 -2.13 -0.68